Calculated deprotonation enthalpies (gas phase, 298.15 K, ±0.5 kcal/mol)

CC(=O)NC(O)(O)C[Si](C)(C)C

ion formed: atom; deprotonation enthalpy (kcal/mol)
CC(=O)[N-]C(O)(O)C[Si](C)(C)C: N; 344.2
CC(=O)NC([O-])(O)C[Si](C)(C)C: O; 347.4
[CH2-]C(=O)NC(O)(O)C[Si](C)(C)C: C; 359.8

C=CC(OC=N)C(N)=O

C=CC(OC=N)C([NH-])=O: N; 351.5
C=C[C-](OC=N)C(N)=O: C; 351.8